Conformers, calculated (gas phase, atoms numbered as in the SMILES, hydrogens last, ±0.4 kJ/mol)

**O=S(=O)(C[C@H](O)N1CC[C@H]2NCCC[C@H]21)c1nnno1**

| conformer | shape | energy above the lowest (kJ/mol) |
| --- | --- | --- |
| 1 | O1-S2-C4-C5 -176°; S2-C4-C5-O6 -160°; C4-C5-O6-H24 165°; C4-C5-N7-C8 -147°; O1-S2-C16-N17 -127° | 0.00 |
| 2 | O1-S2-C4-C5 -81°; S2-C4-C5-O6 -73°; C4-C5-O6-H24 58°; C4-C5-N7-C8 -167°; O1-S2-C16-N17 -119°; C9 on C10 axial; N7 on C15 equatorial; hydrogen bond O6-H···O3 2.09 Å | 0.29 |
| 3 | O1-S2-C4-C5 -38°; S2-C4-C5-O6 -65°; C4-C5-O6-H24 -179°; C4-C5-N7-C8 51°; O1-S2-C16-N17 169° | 1.46 |
| 4 | O1-S2-C4-C5 -35°; S2-C4-C5-O6 -59°; C4-C5-O6-H24 154°; C4-C5-N7-C8 -169°; O1-S2-C16-N17 165° | 2.89 |
| 5 | O1-S2-C4-C5 -176°; S2-C4-C5-O6 -57°; C4-C5-O6-H24 -74°; C4-C5-N7-C8 -52°; O1-S2-C16-N17 -71°; C9 on C10 axial; N7 on C15 equatorial | 3.56 |

**O=S(=O)(C[C@H](O)N1CC[C@@H]2NCCC[C@H]21)c1nnno1**

| conformer | shape | energy above the lowest (kJ/mol) |
| --- | --- | --- |
| 1 | O1-S2-C4-C5 -172°; S2-C4-C5-O6 -57°; C4-C5-O6-H24 155°; C4-C5-N7-C8 -156°; O1-S2-C16-N17 -65°; C9 on C10 equatorial; N7 on C15 equatorial | 0.00 |
| 2 | O1-S2-C4-C5 -176°; S2-C4-C5-O6 -63°; C4-C5-O6-H24 153°; C4-C5-N7-C8 -156°; O1-S2-C16-N17 113°; C9 on C10 equatorial; N7 on C15 equatorial | 2.64 |
| 3 | O1-S2-C4-C5 36°; S2-C4-C5-O6 -87°; C4-C5-O6-H24 -178°; C4-C5-N7-C8 52°; O1-S2-C16-N17 -130°; C9 on C10 equatorial; N7 on C15 equatorial | 5.14 |
| 4 | O1-S2-C4-C5 -80°; S2-C4-C5-O6 -75°; C4-C5-O6-H24 56°; C4-C5-N7-C8 65°; O1-S2-C16-N17 -122°; C9 on C10 equatorial; N7 on C15 equatorial; hydrogen bond O6-H···O3 2.09 Å | 7.02 |
| 5 | O1-S2-C4-C5 -58°; S2-C4-C5-O6 -86°; C4-C5-O6-H24 -177°; C4-C5-N7-C8 53°; O1-S2-C16-N17 -107°; C9 on C10 equatorial; N7 on C15 equatorial | 9.07 |